## Conformers, computed (isolated molecules, atoms numbered as in the SMILES, hydrogens last, machine-learned potential, ±0.4 kJ/mol)

### COc1ccc(CC(=O)C(=O)O)cc1

conformer: shape, energy above the lowest (kJ/mol)
- 1: C1-O2-C3-C4 180°; C5-C6-C7-C8 82°; C6-C7-C8-O9 -97°; C7-C8-C10-O11 7°; C8-C10-O12-H22 -1°; hydrogen bond O12-H···O9 2.01 Å, 0.00
- 2: C1-O2-C3-C4 0°; C5-C6-C7-C8 84°; C6-C7-C8-O9 -96°; C7-C8-C10-O11 7°; C8-C10-O12-H22 -1°; hydrogen bond O12-H···O9 2.01 Å, 0.63
- 3: C1-O2-C3-C4 179°; C5-C6-C7-C8 92°; C6-C7-C8-O9 2°; C7-C8-C10-O11 1°; C8-C10-O12-H22 0°; hydrogen bond O12-H···O9 2.02 Å, 5.38
- 4: C1-O2-C3-C4 1°; C5-C6-C7-C8 105°; C6-C7-C8-O9 107°; C7-C8-C10-O11 -23°; C8-C10-O12-H22 179°, 11.77

### COc1ccc(CC(=O)C(F)F)cc1

- 1: C1-O2-C3-C4 -179°; C5-C6-C7-C8 109°; C6-C7-C8-O9 83°; C7-C8-C10-F11 45°, 0.00
- 2: C1-O2-C3-C4 1°; C5-C6-C7-C8 -82°; C6-C7-C8-O9 14°; C7-C8-C10-F11 66°, 0.67
- 3: C1-O2-C3-C4 -179°; C5-C6-C7-C8 106°; C6-C7-C8-O9 16°; C7-C8-C10-F11 68°, 0.74
- 4: C1-O2-C3-C4 180°; C5-C6-C7-C8 -71°; C6-C7-C8-O9 115°; C7-C8-C10-F11 -42°, 1.03